Electron affinities of radicals, calculated (gas phase, 298.15 K, from a machine-learned potential, ±0.5 kcal/mol)

radical,anion,electron affinity (kcal/mol)
COc1cc(C([O])=O)no1,COc1cc(C(=O)[O-])no1,89.5
COc1cc(C[NH])no1,COc1cc(C[NH-])no1,27.2